## Geometry and vibrations of COC/C=C/c1cccc(OC)c1, C11H14O2, calculated (gas phase, Å, at the energy minimum)

Vibrational wavenumbers, cm⁻¹: 16, 56, 78, 93, 100, 128, 204, 222, 241, 280, 291, 322, 360, 423, 450, 462, 525, 563, 605, 628, 698, 753, 791, 835, 865, 904, 948, 959, 986, 994, 1009, 1018, 1085, 1097, 1110, 1158, 1178, 1182, 1185, 1197, 1217, 1225, 1277, 1302, 1315, 1320, 1355, 1367, 1399, 1468, 1477, 1493, 1495, 1499, 1506, 1517, 1519, 1529, 1636, 1650, 1704, 2995, 2999, 3022, 3062, 3087, 3089, 3135, 3144, 3158, 3160, 3181, 3196, 3212, 3222
Zero-point energy: 597.7 kJ/mol
Entropy at 298.15 K (vibrations below 60 cm^-1 counted as 60): 479.8 J/(mol K)
Rotational constants (GHz): 1.368, 0.361, 0.305

27
COC/C=C/c1cccc(OC)c1 C11H14O2
C -2.820 1.854 2.397
O -3.535 0.845 1.717
C -2.816 -0.373 1.658
C -1.621 -0.297 0.760
C -0.376 -0.552 1.176
C 0.850 -0.523 0.369
C 2.075 -0.684 1.010
C 3.261 -0.655 0.278
C 3.236 -0.470 -1.091
C 2.008 -0.312 -1.742
O 2.080 -0.144 -3.089
C 0.859 0.010 -3.783
C 0.823 -0.338 -1.022
H -1.889 2.108 1.884
H -3.462 2.728 2.433
H -2.580 1.540 3.419
H -2.506 -0.681 2.664
H -3.527 -1.107 1.280
H -1.821 -0.009 -0.266
H -0.230 -0.809 2.221
H 2.100 -0.829 2.081
H 4.209 -0.780 0.783
H 4.142 -0.450 -1.679
H 1.122 0.121 -4.830
H 0.322 0.898 -3.446
H 0.221 -0.867 -3.660
H -0.125 -0.227 -1.524